Calculated effects of one substituent (gas phase, 298.15 K, from a machine-learned potential, ±0.5 kcal/mol)

Bond dissociation enthalpy:

substituent: molecule | product | bond dissociation enthalpy (kcal/mol)
- methylsulfonyl: CS(=O)(=O)C(O)CC(F)(F)F | CS(=O)(=O)C(O)[CH]C(F)(F)F + [H] | 102.9
- dimethylamino: CN(C)C(O)CC(F)(F)F | CN(C)C(O)[CH]C(F)(F)F + [H] | 103.9
- methylthio: CSC(O)CC(F)(F)F | CSC(O)[CH]C(F)(F)F + [H] | 101.1
- aminomethyl: NCC(O)CC(F)(F)F | NCC(O)[CH]C(F)(F)F + [H] | 102.3
- hydroxymethyl: OCC(O)CC(F)(F)F | OCC(O)[CH]C(F)(F)F + [H] | 102.9
- propargyl: C#CCC(O)CC(F)(F)F | C#CCC(O)[CH]C(F)(F)F + [H] | 103.2
- H: OCCC(F)(F)F | OC[CH]C(F)(F)F + [H] | 103.5
- hydroxy: OC(O)CC(F)(F)F | OC(O)[CH]C(F)(F)F + [H] | 103.6
- ethyl: CCC(O)CC(F)(F)F | CCC(O)[CH]C(F)(F)F + [H] | 103.3

- trifluoromethoxy: OCC(COC(F)(F)F)C(F)(F)F | OC[CH]C(F)(F)F + [CH2]OC(F)(F)F | 91.2
- H: CC(CO)C(F)(F)F | [CH3] + OC[CH]C(F)(F)F | 92.7
- benzyl: OCC(CCc1ccccc1)C(F)(F)F | OC[CH]C(F)(F)F + [CH2]Cc1ccccc1 | 92.3
- 2-hydroxyethyl: OCCCC(CO)C(F)(F)F | [CH2]CCO + OC[CH]C(F)(F)F | 92.6
- 4-aminophenyl: Nc1ccc(CC(CO)C(F)(F)F)cc1 | [CH2]c1ccc(N)cc1 + OC[CH]C(F)(F)F | 79.3
- amino: NCC(CO)C(F)(F)F | [CH2]N + OC[CH]C(F)(F)F | 86.5

Deprotonation enthalpy:

substituent: molecule | product | deprotonation enthalpy (kcal/mol)
- cyano: CCCC#N | CC[CH-]C#N | 375.8
- methylsulfinyl: CCCS(C)=O | CC[CH-]S(C)=O | 378.2
- carboxy: CCCC(=O)O | CC[CH-]C(=O)O | 369.8
- formyl: CCCC=O | CC[CH-]C=O | 365.0
- carbamoyl: CCCC(N)=O | CC[CH-]C(N)=O | 375.5
- nitro: CCC[N+](=O)[O-] | CC[CH-][N+](=O)[O-] | 356.6
- methoxycarbonyl: CCCC(=O)OC | CC[CH-]C(=O)OC | 372.5
- acetyl: CCCC(C)=O | CC[CH-]C(C)=O | 367.3
- methylsulfonyl: CCCS(C)(=O)=O | CC[CH-]S(C)(=O)=O | 369.4